Conformers, computed (gas phase, atoms numbered as in the SMILES, hydrogens last, machine-learned potential, ±0.4 kJ/mol)

C[C@@H](c1ccccc1)[C@@]1(Cl)CCN[C@@H]1CN[C@@]12CS[C@@H]1CCN2:

conformer  shape                                                                                                                                   relative energy (kJ/mol)
1          C1-C2-C3-C4 55°; C1-C2-C9-Cl10 -58°; N13-C14-C15-N16 68°; C14-C15-N16-C17 179°; C15-N16-C17-C18 -64°                                    0.0
2          C1-C2-C3-C4 48°; C1-C2-C9-Cl10 -59°; N13-C14-C15-N16 95°; C14-C15-N16-C17 -170°; C15-N16-C17-C18 -49°                                   10.7
3          C1-C2-C3-C4 44°; C1-C2-C9-Cl10 167°; N13-C14-C15-N16 69°; C14-C15-N16-C17 -167°; C15-N16-C17-C18 -175°                                  10.7
4          C1-C2-C3-C4 50°; C1-C2-C9-Cl10 -58°; N13-C14-C15-N16 -41°; C14-C15-N16-C17 177°; C15-N16-C17-C18 70°; hydrogen bond N13-H···N16 2.19 Å  12.6
5          C1-C2-C3-C4 -124°; C1-C2-C9-Cl10 -58°; N13-C14-C15-N16 58°; C14-C15-N16-C17 64°; C15-N16-C17-C18 -179°                                  13.1

CS[C@@H]1C=CCOO1:

conformer  shape              relative energy (kJ/mol)
1          C1-S2-C3-C4 -170°  0.0
2          C1-S2-C3-C4 53°    1.1
3          C1-S2-C3-C4 52°    1.2
4          C1-S2-C3-C4 -170°  1.7
5          C1-S2-C3-C4 -76°   16.4

C#Cc1cc(C(C)=O)[nH]n1:

conformer  shape              relative energy (kJ/mol)
1          C4-C5-C6-C7 0°     0.0
2          C4-C5-C6-C7 -180°  14.6

CC(C)(CC(N)=O)[C@@H](Cl)[C@@](C)(N)C(C)(C)c1nnns1:

conformer  shape                                                                                                                           relative energy (kJ/mol)
1          C1-C2-C4-C5 179°; C2-C4-C5-N6 144°; C4-C5-N6-H29 -7°; C1-C2-C8-Cl9 62°; C2-C8-C10-C11 -93°; hydrogen bond N12-H···O7 2.01 Å     0.0
2          C1-C2-C4-C5 -61°; C2-C4-C5-N6 80°; C4-C5-N6-H29 -174°; C1-C2-C8-Cl9 50°; C2-C8-C10-C11 -100°; hydrogen bond N12-H···N17 2.10 Å  6.1
3          C1-C2-C4-C5 -62°; C2-C4-C5-N6 -110°; C4-C5-N6-H29 177°; C1-C2-C8-Cl9 167°; C2-C8-C10-C11 -89°                                   7.4
4          C1-C2-C4-C5 -51°; C2-C4-C5-N6 130°; C4-C5-N6-H29 4°; C1-C2-C8-Cl9 -173°; C2-C8-C10-C11 -53°                                     7.9
5          C1-C2-C4-C5 -45°; C2-C4-C5-N6 108°; C4-C5-N6-H29 -177°; C1-C2-C8-Cl9 -50°; C2-C8-C10-C11 -52°                                   12.3

CC(C)(CC(N)=O)[C@@H](Cl)[C@](C)(N)C(C)(C)c1nnns1:

conformer  shape                                                                                                                                                          relative energy (kJ/mol)
1          C1-C2-C4-C5 -69°; C2-C4-C5-N6 -168°; C4-C5-N6-H29 11°; C1-C2-C8-Cl9 166°; C2-C8-C10-C11 35°                                                                    0.0
2          C1-C2-C4-C5 71°; C2-C4-C5-N6 117°; C4-C5-N6-H29 179°; C1-C2-C8-Cl9 -72°; C2-C8-C10-C11 38°                                                                     12.9
3          C1-C2-C4-C5 41°; C2-C4-C5-N6 109°; C4-C5-N6-H29 -30°; C1-C2-C8-Cl9 168°; C2-C8-C10-C11 31°; hydrogen bond N6-H···N12 2.16 Å                                    14.1
4          C1-C2-C4-C5 -63°; C2-C4-C5-N6 -157°; C4-C5-N6-H29 -171°; C1-C2-C8-Cl9 161°; C2-C8-C10-C11 41°; hydrogen bond N12-H···N17 2.27 Å                                16.0
5          C1-C2-C4-C5 57°; C2-C4-C5-N6 -155°; C4-C5-N6-H29 -6°; C1-C2-C8-Cl9 58°; C2-C8-C10-C11 175°; hydrogen bond N12-H···O7 2.30 Å; hydrogen bond N12-H···N17 2.07 Å  17.3

CC(C)[C@@H]1C[C@@H](Br)CCC1=O:

conformer  shape             relative energy (kJ/mol)
1          C1-C2-C4-C5 -73°  0.0
2          C1-C2-C4-C5 62°   3.3
3          C1-C2-C4-C5 -57°  4.9
4          C1-C2-C4-C5 54°   14.3
5          C1-C2-C4-C5 55°   15.1